## Electron affinities of radicals (computed, isolated molecules, 298.15 K, ±0.02 eV)

{"radical": "CC[C](N)C(=O)NCF", "anion": "CC[C-](N)C(=O)NCF", "electron_affinity_ev": 1.173}
{"radical": "CCC(N)C(=O)[N]CF", "anion": "CCC(N)C(=O)[N-]CF", "electron_affinity_ev": 3.301}